Calculated vibrations (isolated molecules, harmonic)

COC(=O)C/C=C/P(C)C, C7H13O2P:

Vibrational wavenumbers, cm⁻¹: 16, 24, 67, 86, 145, 154, 178, 197, 208, 214, 246, 284, 316, 346, 369, 492, 590, 685, 697, 723, 767, 804, 833, 890, 914, 933, 964, 968, 1006, 1027, 1108, 1177, 1186, 1218, 1241, 1268, 1314, 1320, 1330, 1383, 1459, 1467, 1468, 1477, 1480, 1482, 1497, 1509, 1679, 1800, 3024, 3026, 3032, 3067, 3088, 3112, 3112, 3112, 3130, 3130, 3149, 3171, 3182
Zero-point energy: 119.1 kcal/mol
Entropy at 298.15 K (vibrations below 60 cm^-1 counted as 60): 476.2 J/(mol K)
Rotational constants (GHz): 3.238, 0.364, 0.354

COC(=O)C/C=C/S, C5H8O2S:

Vibrational wavenumbers, cm⁻¹: 26, 61, 114, 150, 172, 231, 250, 269, 311, 358, 506, 588, 692, 764, 802, 915, 945, 960, 975, 1031, 1124, 1186, 1191, 1220, 1246, 1297, 1319, 1389, 1461, 1480, 1497, 1509, 1682, 1799, 2705, 3028, 3066, 3109, 3148, 3167, 3176, 3181
Zero-point energy: 77.3 kcal/mol
Entropy at 298.15 K (vibrations below 60 cm^-1 counted as 60): 408.5 J/(mol K)
Rotational constants (GHz): 6.627, 0.560, 0.538

COC(=O)C/C=C\[N+](=O)[O-], C5H7NO4:

Vibrational wavenumbers, cm⁻¹: 25, 43, 85, 108, 150, 177, 208, 315, 347, 363, 454, 555, 608, 669, 697, 802, 828, 927, 935, 938, 1016, 1028, 1084, 1186, 1213, 1222, 1235, 1239, 1354, 1391, 1410, 1432, 1482, 1498, 1509, 1584, 1710, 1798, 3070, 3075, 3108, 3153, 3183, 3186, 3260
Zero-point energy: 79.6 kcal/mol
Entropy at 298.15 K (vibrations below 60 cm^-1 counted as 60): 423.8 J/(mol K)
Rotational constants (GHz): 4.568, 0.527, 0.476

COC(=O)C/C=C/c1ccc(Cl)cc1, C11H11ClO2:

Vibrational wavenumbers, cm⁻¹: 18, 21, 40, 62, 114, 149, 163, 170, 215, 242, 281, 331, 358, 408, 414, 418, 508, 544, 589, 642, 681, 706, 728, 806, 837, 845, 860, 920, 961, 965, 981, 991, 1030, 1033, 1115, 1122, 1128, 1186, 1192, 1200, 1219, 1233, 1245, 1296, 1324, 1327, 1348, 1395, 1438, 1460, 1480, 1497, 1509, 1532, 1614, 1644, 1714, 1798, 3031, 3067, 3106, 3138, 3149, 3180, 3180, 3182, 3194, 3213, 3214
Zero-point energy: 122.5 kcal/mol
Entropy at 298.15 K (vibrations below 60 cm^-1 counted as 60): 497.0 J/(mol K)
Rotational constants (GHz): 2.597, 0.168, 0.161